## Tautomers, calculated (gas phase, 298.15 K, machine-learned potential, ±2 kJ/mol)

tautomer A: tautomer B | ΔH (A to B) (kJ/mol) | ΔG (A to B) (kJ/mol)
O=[N+]([O-])C1COC(=C(O)O)C1: O=C(O)C1CC([N+](=O)[O-])CO1 | -101.7 | -99.7
[O-][N+](O)=C1COC(=C(O)O)C1: O=C(O)C1CC([N+](=O)[O-])CO1 | -148.2 | -143.5
O=C(O)C1CC(=[N+]([O-])O)CO1: O=C(O)C1CC([N+](=O)[O-])CO1 | -48.4 | -47.9
OC(O)=C1CCOC1: O=C(O)C1CCOC1 | -106.0 | -103.1
OC(O)=C1COC(Br)C1: O=C(O)C1COC(Br)C1 | -104.4 | -102.0
O=C(O)C1COC(=C(O)O)C1: O=C(O)C1COC(C(=O)O)C1 | -102.6 | -97.1
O=C(O)C1CC(=C(O)O)CO1: O=C(O)C1COC(C(=O)O)C1 | -107.0 | -104.6
OC(O)=C1COC(=C(O)O)C1: O=C(O)C1COC(C(=O)O)C1 | -207.3 | -198.9
OC(O)=C1COC(Cl)C1: O=C(O)C1COC(Cl)C1 | -104.7 | -102.2
O=P(O)(O)OC1CC(=C(O)O)CO1: O=C(O)C1COC(OP(=O)(O)O)C1 | -89.7 | -91.7
O=[N+]([O-])OC1CC(=C(O)O)CO1: O=C(O)C1COC(O[N+](=O)[O-])C1 | -106.9 | -103.0
O=C(O)C1COC(=[N+]([O-])O)C1: O=C(O)C1COC([N+](=O)[O-])C1 | -66.3 | -65.3
O=[N+]([O-])C1CC(=C(O)O)CO1: O=C(O)C1COC([N+](=O)[O-])C1 | -104.1 | -103.4
[O-][NH+](O)C1=CC(=C(O)O)CO1: O=C(O)C1COC([N+](=O)[O-])C1 | -244.9 | -239.0
[O-][N+](O)=C1CC(=C(O)O)CO1: O=C(O)C1COC([N+](=O)[O-])C1 | -167.9 | -162.4
OOC(O)=C1CC(S)CO1: O=C(OO)C1CC(S)CO1 | -88.3 | -84.1
OC=C1CC(Br)CO1: O=CC1CC(Br)CO1 | -20.2 | -20.0
OC=C1CC(Cc2ccccc2)CO1: O=CC1CC(Cc2ccccc2)CO1 | -16.6 | -17.7
OC=C1CC(Cl)CO1: O=CC1CC(Cl)CO1 | -20.0 | -20.5